# Calculated enthalpies of homolysis (isolated molecules, 298.15 K, ±2 kJ/mol)

## Sc1ccc2c(-c3ccccc3)c[nH]c2c1

| bond | radicals formed | enthalpy of homolysis (kJ/mol) |
| --- | --- | --- |
| C-C | Sc1ccc2[c]c[nH]c2c1 + phenyl radical ([c]1ccccc1) | 526 |
| C-H | Sc1ccc2c(-c3ccccc3)[c][nH]c2c1 + hydrogen atom ([H]) | 499 |
| C-H | Sc1[c]c2[nH]cc(-c3ccccc3)c2cc1 + hydrogen atom ([H]) | 476 |
| C-H | Sc1[c]cc2c(-c3ccccc3)c[nH]c2c1 + hydrogen atom ([H]) | 474 |
| C-H | Sc1ccc2c(-c3cc[c]cc3)c[nH]c2c1 + hydrogen atom ([H]) | 473 |
| C-H | Sc1c[c]c2c(-c3ccccc3)c[nH]c2c1 + hydrogen atom ([H]) | 471 |
| C-H | Sc1ccc2c(-c3c[c]ccc3)c[nH]c2c1 + hydrogen atom ([H]) | 471 |
| C-H | Sc1ccc2c(-c3[c]cccc3)c[nH]c2c1 + hydrogen atom ([H]) | 469 |
| C-S | sulfanyl radical ([SH]) + [c]1ccc2c(-c3ccccc3)c[nH]c2c1 | 368 |
| N-H | Sc1ccc2c(c1)[N]C=C2c1ccccc1 + hydrogen atom ([H]) | 362 |
| S-H | [S]c1ccc2c(-c3ccccc3)c[nH]c2c1 + hydrogen atom ([H]) | 325 |

## Sc1ccc2c(Br)c[nH]c2c1

| bond | radicals formed | enthalpy of homolysis (kJ/mol) |
| --- | --- | --- |
| C-H | Sc1ccc2c(Br)[c][nH]c2c1 + hydrogen atom ([H]) | 506 |
| C-H | Sc1c[c]c2c(Br)c[nH]c2c1 + hydrogen atom ([H]) | 477 |
| C-H | Sc1[c]c2[nH]cc(Br)c2cc1 + hydrogen atom ([H]) | 477 |
| C-H | Sc1[c]cc2c(Br)c[nH]c2c1 + hydrogen atom ([H]) | 475 |
| C-S | sulfanyl radical ([SH]) + Brc1c[nH]c2c[c]ccc12 | 367 |
| C-Br | Sc1ccc2[c]c[nH]c2c1 + bromine atom ([Br]) | 367 |
| N-H | Sc1ccc2c(c1)[N]C=C2Br + hydrogen atom ([H]) | 367 |
| S-H | [S]c1ccc2c(Br)c[nH]c2c1 + hydrogen atom ([H]) | 327 |

## Sc1ccc2c(C3CC3)c[nH]c2c1

| bond | radicals formed | enthalpy of homolysis (kJ/mol) |
| --- | --- | --- |
| C-C | Sc1ccc2[c]c[nH]c2c1 + [CH]1CC1 | 500 |
| C-H | Sc1ccc2c(C3CC3)[c][nH]c2c1 + hydrogen atom ([H]) | 499 |
| C-H | Sc1[c]c2[nH]cc(C3CC3)c2cc1 + hydrogen atom ([H]) | 476 |
| C-H | Sc1[c]cc2c(C3CC3)c[nH]c2c1 + hydrogen atom ([H]) | 474 |
| C-H | Sc1c[c]c2c(C3CC3)c[nH]c2c1 + hydrogen atom ([H]) | 471 |
| C-H | Sc1ccc2c(C3[CH]C3)c[nH]c2c1 + hydrogen atom ([H]) | 455 |
| C-H | Sc1ccc2c([C]3CC3)c[nH]c2c1 + hydrogen atom ([H]) | 407 |
| C-S | sulfanyl radical ([SH]) + [c]1ccc2c(C3CC3)c[nH]c2c1 | 367 |
| N-H | Sc1ccc2c(c1)[N]C=C2C1CC1 + hydrogen atom ([H]) | 364 |
| S-H | [S]c1ccc2c(C3CC3)c[nH]c2c1 + hydrogen atom ([H]) | 324 |

## Sc1ccc2c(Cl)c[nH]c2c1

| bond | radicals formed | enthalpy of homolysis (kJ/mol) |
| --- | --- | --- |
| C-H | Sc1ccc2c(Cl)[c][nH]c2c1 + hydrogen atom ([H]) | 506 |
| C-H | Sc1c[c]c2c(Cl)c[nH]c2c1 + hydrogen atom ([H]) | 477 |
| C-H | Sc1[c]c2[nH]cc(Cl)c2cc1 + hydrogen atom ([H]) | 477 |
| C-H | Sc1[c]cc2c(Cl)c[nH]c2c1 + hydrogen atom ([H]) | 474 |
| C-Cl | Sc1ccc2[c]c[nH]c2c1 + chlorine atom ([Cl]) | 427 |
| C-S | sulfanyl radical ([SH]) + Clc1c[nH]c2c[c]ccc12 | 367 |
| N-H | Sc1ccc2c(c1)[N]C=C2Cl + hydrogen atom ([H]) | 365 |
| S-H | [S]c1ccc2c(Cl)c[nH]c2c1 + hydrogen atom ([H]) | 327 |